# Electron affinities of radicals (calculated, gas phase, 298.15 K, from a machine-learned potential, ±2 kJ/mol)

| radical | anion | electron affinity (kJ/mol) |
| --- | --- | --- |
| CSN1CCOC(C([O])=O)C1 | CSN1CCOC(C(=O)[O-])C1 | 357.7 |